Vibrations, computed (isolated molecules, harmonic):

CP(C)c1c(O)cccc1Cl, C8H10ClOP:

Harmonic vibrations (cm^-1): 60, 84, 143, 166, 180, 203, 204, 212, 247, 314, 314, 393, 444, 508, 520, 566, 586, 632, 693, 728, 741, 751, 799, 834, 893, 895, 902, 927, 974, 990, 1063, 1120, 1162, 1193, 1243, 1319, 1320, 1332, 1353, 1462, 1471, 1474, 1474, 1483, 1486, 1613, 1645, 3044, 3045, 3128, 3128, 3152, 3153, 3195, 3214, 3221, 3592
Zero-point energy: 424.6 kJ/mol
Entropy at 298.15 K (vibrations below 60 cm^-1 counted as 60): 444.2 J/(mol K)
Rotational constants (GHz): 1.043, 0.820, 0.524

COCCC(=O)OC(=O)CN, C6H11NO4:

Harmonic vibrations (cm^-1): 31, 45, 69, 73, 101, 124, 176, 220, 250, 269, 297, 329, 387, 454, 499, 528, 619, 671, 712, 770, 864, 876, 892, 952, 1014, 1041, 1084, 1113, 1148, 1167, 1183, 1201, 1220, 1241, 1275, 1296, 1366, 1373, 1400, 1424, 1468, 1473, 1482, 1500, 1512, 1530, 1677, 1816, 1853, 3000, 3006, 3045, 3063, 3077, 3085, 3138, 3148, 3149, 3506, 3594
Zero-point energy: 471.8 kJ/mol
Entropy at 298.15 K (vibrations below 60 cm^-1 counted as 60): 465.2 J/(mol K)
Rotational constants (GHz): 1.622, 0.782, 0.646